# Bonds broken and formed (computed, gas phase, 298.15 K, bond dissociation enthalpies in kcal/mol, ±0.5 kcal/mol)

CC(=O)CCP + F → CC(=O)F + CCP: ΔH -3.2 kcal/mol
  broken: C-C in CC(=O)CCP 81.7, F-H in F 136.3
  formed: C-F in CC(=O)F 121.7, C-H in CCP 99.5

CC(=O)CCPC#N + S → CC(=O)CS + CPC#N: ΔH 6.0 kcal/mol
  broken: C-C in CC(=O)CCPC#N 83.4, S-H in S 90.9
  formed: C-S in CC(=O)CS 68.3, C-H in CPC#N 100.0

CC(=O)CCPC(=O)O + [H][H] → C + O=CCCPC(=O)O: ΔH -4.4 kcal/mol
  broken: C-C in CC(=O)CCPC(=O)O 85.3, H-H in [H][H] 104.1
  formed: C-H in C 104.7, C-H in O=CCCPC(=O)O 89.1